## Effects of one substituent (calculated, isolated molecules, 298.15 K, ±2 kJ/mol)

### Bond dissociation enthalpy

substituent: molecule | product | bond dissociation enthalpy (kJ/mol)
cyano: N#Cc1cnc(C2CC2)cn1 | N#Cc1[c]nc(C2CC2)cn1 + [H] | 453.2
methylthio: CSc1cnc(C2CC2)cn1 | CSc1[c]nc(C2CC2)cn1 + [H] | 446.5
methoxy: COc1cnc(C2CC2)cn1 | COc1[c]nc(C2CC2)cn1 + [H] | 448.9
amino: Nc1cnc(C2CC2)cn1 | Nc1[c]nc(C2CC2)cn1 + [H] | 441.4
acetoxy: CC(=O)Oc1cnc(C2CC2)cn1 | CC(=O)Oc1[c]nc(C2CC2)cn1 + [H] | 451.1
vinyl: C=Cc1cnc(C2CC2)cn1 | C=Cc1[c]nc(C2CC2)cn1 + [H] | 444.8
H: c1cnc(C2CC2)cn1 | [c]1cncc(C2CC2)n1 + [H] | 448.2
fluoro: Fc1cnc(C2CC2)cn1 | Fc1[c]nc(C2CC2)cn1 + [H] | 451.8
isopropyl: CC(C)c1cnc(C2CC2)cn1 | CC(C)c1[c]nc(C2CC2)cn1 + [H] | 446.9
carbamoyl: NC(=O)c1cnc(C2CC2)cn1 | NC(=O)c1[c]nc(C2CC2)cn1 + [H] | 458.0
benzyl: c1ccc(Cc2cnc(C3CC3)cn2)cc1 | [c]1nc(C2CC2)cnc1Cc1ccccc1 + [H] | 445.9
formyl: O=Cc1cnc(C2CC2)cn1 | O=Cc1[c]nc(C2CC2)cn1 + [H] | 455.1
carboxy: O=C(O)c1cnc(C2CC2)cn1 | O=C(O)c1[c]nc(C2CC2)cn1 + [H] | 458.7
dimethylamino: CN(C)c1cnc(C2CC2)cn1 | CN(C)c1[c]nc(C2CC2)cn1 + [H] | 434.2
ethynyl: C#Cc1cnc(C2CC2)cn1 | C#Cc1[c]nc(C2CC2)cn1 + [H] | 451.0
methoxycarbonyl: COC(=O)c1cnc(C2CC2)cn1 | COC(=O)c1[c]nc(C2CC2)cn1 + [H] | 455.0
methyl: Cc1cnc(C2CC2)cn1 | Cc1[c]nc(C2CC2)cn1 + [H] | 446.4
tert-butyl: CC(C)(C)c1cnc(C2CC2)cn1 | CC(C)(C)c1[c]nc(C2CC2)cn1 + [H] | 442.7
chloro: Clc1cnc(C2CC2)cn1 | Clc1[c]nc(C2CC2)cn1 + [H] | 453.1
mercapto: Sc1cnc(C2CC2)cn1 | Sc1[c]nc(C2CC2)cn1 + [H] | 447.4

substituent: molecule | product | bond dissociation enthalpy (kJ/mol)
amino: Nc1cc([N+](=O)[O-])n[nH]1 | Nc1[c]c([N+](=O)[O-])n[nH]1 + [H] | 515.0
methyl: Cc1cc([N+](=O)[O-])n[nH]1 | Cc1[c]c([N+](=O)[O-])n[nH]1 + [H] | 514.1
acetoxy: CC(=O)Oc1cc([N+](=O)[O-])n[nH]1 | CC(=O)Oc1[c]c([N+](=O)[O-])n[nH]1 + [H] | 518.5
carboxy: O=C(O)c1cc([N+](=O)[O-])n[nH]1 | O=C(O)c1[c]c([N+](=O)[O-])n[nH]1 + [H] | 518.8
methylsulfonyl: CS(=O)(=O)c1cc([N+](=O)[O-])n[nH]1 | CS(=O)(=O)c1[c]c([N+](=O)[O-])n[nH]1 + [H] | 519.1
difluoromethyl: O=[N+]([O-])c1cc(C(F)F)[nH]n1 | O=[N+]([O-])c1[c]c(C(F)F)[nH]n1 + [H] | 516.6
phenyl: O=[N+]([O-])c1cc(-c2ccccc2)[nH]n1 | O=[N+]([O-])c1[c]c(-c2ccccc2)[nH]n1 + [H] | 513.9
dimethylamino: CN(C)c1cc([N+](=O)[O-])n[nH]1 | CN(C)c1[c]c([N+](=O)[O-])n[nH]1 + [H] | 513.2
hydroxy: O=[N+]([O-])c1cc(O)[nH]n1 | O=[N+]([O-])c1[c]c(O)[nH]n1 + [H] | 516.3
H: O=[N+]([O-])c1cc[nH]n1 | O=[N+]([O-])c1[c]c[nH]n1 + [H] | 515.4
chloro: O=[N+]([O-])c1cc(Cl)[nH]n1 | O=[N+]([O-])c1[c]c(Cl)[nH]n1 + [H] | 519.4
methoxy: COc1cc([N+](=O)[O-])n[nH]1 | COc1[c]c([N+](=O)[O-])n[nH]1 + [H] | 515.6
methoxycarbonyl: COC(=O)c1cc([N+](=O)[O-])n[nH]1 | COC(=O)c1[c]c([N+](=O)[O-])n[nH]1 + [H] | 518.2
4-methoxyphenyl: COc1ccc(-c2cc([N+](=O)[O-])n[nH]2)cc1 | COc1ccc(-c2[c]c([N+](=O)[O-])n[nH]2)cc1 + [H] | 513.6

### Proton affinity

substituent: molecule | product | proton affinity (kJ/mol)
amino: NC(=O)C(=O)C1CC1 | NC(=O)C(=[OH+])C1CC1 | 830.0
methoxy: COC(=O)C(=O)C1CC1 | COC(=O)C(=[OH+])C1CC1 | 847.0
2-oxopropyl: CC(=O)CC(=O)C(=O)C1CC1 | CC(=O)CC(=O)C(=[OH+])C1CC1 | 872.3
2-furyl: O=C(C(=O)C1CC1)c1ccco1 | O=C(C(=[OH+])C1CC1)c1ccco1 | 848.5
4-pyridyl: O=C(C(=O)C1CC1)c1ccncc1 | O=C(C(=[OH+])C1CC1)c1ccncc1 | 828.4
H: O=CC(=O)C1CC1 | O=CC(=[OH+])C1CC1 | 814.3